Deprotonation enthalpies, computed (isolated molecules, 298.15 K, ±0.4 kcal/mol)

ON=CCC1CC1:

{"ion_formed": "[O-]N=CCC1CC1", "atom": "O", "deprotonation_enthalpy_kcal_per_mol": 362.8}

ON=CCC1CCC1:

{"ion_formed": "[O-]N=CCC1CCC1", "atom": "O", "deprotonation_enthalpy_kcal_per_mol": 363.0}

ON=CCC1CO1:

{"ion_formed": "[O-]N=CCC1CO1", "atom": "O", "deprotonation_enthalpy_kcal_per_mol": 358.3}

ON=CCOc1ccccc1:

{"ion_formed": "[O-]N=CCOc1ccccc1", "atom": "O", "deprotonation_enthalpy_kcal_per_mol": 351.4}

ON=CCS:

{"ion_formed": "ON=CC[S-]", "atom": "S", "deprotonation_enthalpy_kcal_per_mol": 347.3}

ON=CC[SiH3]:

{"ion_formed": "[O-]N=CC[SiH3]", "atom": "O", "deprotonation_enthalpy_kcal_per_mol": 357.7}

ON=CCc1ccc(C(F)(F)F)cc1:

{"ion_formed": "[O-]N=CCc1ccc(C(F)(F)F)cc1", "atom": "O", "deprotonation_enthalpy_kcal_per_mol": 351.7}

ON=CCc1ccc(Cl)cc1:

{"ion_formed": "[O-]N=CCc1ccc(Cl)cc1", "atom": "O", "deprotonation_enthalpy_kcal_per_mol": 354.1}